## Heats of reaction (computed, isolated molecules, 298.15 K, machine-learned potential, ±3 kJ/mol)

| reaction | type | reaction enthalpy (kJ/mol) | ΔG (kJ/mol) |
| --- | --- | --- | --- |
| C1=CC1C1CCC1 + [H][H] ⇌ CCCCC1C=C1 | opening of the four-membered ring with hydrogen | -139.8 | -110.0 |
| C1=CC1C1CCC1 + O ⇌ OC1CC1C1CCC1 | addition of water to the C=C bond | -141.4 | -93.3 |
| C1=CC1C1CCC1 + Cl ⇌ ClC1CC1C1CCC1 | addition of hydrogen chloride to the C=C bond | -162.4 | -116.6 |
| C1=CC1C1CCC1 + [H][H] ⇌ C1CC(C2CC2)C1 | hydrogenation of the C=C bond | -228.1 | -189.6 |
| C1=CC1c1ccccc1 + Br ⇌ BrC1CC1c1ccccc1 | addition of hydrogen bromide to the C=C bond | -171.1 | -124.4 |
| C1=CC1c1ccccc1 + O[N+](=O)[O-] ⇌ O=[N+]([O-])c1ccccc1C1C=C1 + O | nitration of the aromatic ring with nitric acid | -123.0 | -116.3 |
| C1=CC1c1ccccc1 + Cl ⇌ ClC1CC1c1ccccc1 | addition of hydrogen chloride to the C=C bond | -163.9 | -117.3 |
| C1=CC1c1ccccc1 + ClCl ⇌ Clc1cccc(C2C=C2)c1 + Cl | chlorination of the aromatic ring | -124.8 | -122.7 |
| C1=CC1c1ccco1 + ClCl ⇌ Clc1ccoc1C1C=C1 + Cl | chlorination of the aromatic ring | -105.5 | -103.5 |
| C1=CC1c1ccco1 + ClCl ⇌ ClC1(c2ccco2)C=C1 + Cl | chlorination of a saturated carbon | -125.3 | -122.5 |
| C1=CC1c1ccco1 + BrBr ⇌ BrC1C(Br)C1c1ccco1 | addition of bromine to the C=C bond | -197.1 | -148.2 |
| C1=CC1c1ccco1 + [H][H] ⇌ c1coc(C2CC2)c1 | hydrogenation of the C=C bond | -224.0 | -185.7 |